# Tautomeric equilibria, calculated (isolated molecules, 298.15 K, machine-learned potential, ±0.7 kcal/mol)

tautomer A,tautomer B,ΔH (A to B) (kcal/mol),ΔG (A to B) (kcal/mol)
CCOC(O)=C1CCCC1,CCOC(=O)C1CCCC1,-26.5,-25.6
CCOC(=O)N(C(O)=CN(C)C)C1CC(P(C)C)OS1,CCOC(=O)N(C(=O)CN(C)C)C1CC(P(C)C)OS1,-13.9,-13.1